# Calculated geometry of N#C/C=C/C=C/C=C/Br, C7H6BrN (gas phase, Å, at the energy minimum)

Rotational constants (GHz): 17.352, 0.212, 0.209

15
C7H6BrN
N 3.524 2.657 2.464
C -1.555 -1.182 -1.082
C 1.089 0.830 0.748
H 2.484 -0.323 1.853
C 2.906 1.768 2.051
C 0.310 -0.268 0.235
Br -3.661 -2.373 -2.545
H 0.609 -1.273 0.514
H -2.949 0.007 -2.172
H 0.790 1.833 0.469
C 2.156 0.663 1.553
C -2.615 -0.974 -1.870
H -1.270 -2.192 -0.815
C -0.762 -0.091 -0.564
H -1.055 0.917 -0.839